## Computed geometry (gas phase, Å, at the energy minimum)

19
C6H11NO
H -0.29 1.09 -0.94
H -1.60 1.62 2.40
C 0.60 -0.61 -1.96
H 0.05 -1.52 2.75
H -1.76 1.55 0.64
H 0.83 0.06 2.96
C -1.09 1.36 1.48
C 0.75 -0.03 -3.15
H 1.55 -1.51 -4.05
C -0.12 -0.45 2.77
H -0.21 2.01 1.37
O 1.28 -0.61 -4.27
H 0.23 -1.57 0.50
H 0.93 -1.64 -1.83
H 0.44 0.99 -3.35
C -0.11 -0.55 0.38
N -0.73 -0.04 1.52
C 0.04 0.06 -0.81
H -0.80 -0.22 3.59
SMILES: CN(C)/C=C/C=C/O

19
C6H11NO
N 1.45 0.51 -0.40
H 3.05 1.14 -1.58
H 1.90 2.50 -0.07
C -2.64 -1.67 1.26
H 1.55 0.87 -2.50
H -3.22 -2.58 1.34
H -0.95 0.49 0.87
H 0.20 2.21 -0.49
O -3.26 -0.63 1.90
H 2.49 -0.51 -1.89
H 0.83 -1.44 -0.70
C 0.53 -0.51 -0.24
C -1.48 -1.62 0.60
H -2.70 0.15 1.82
C 1.06 1.82 0.06
C 2.17 0.50 -1.67
C -0.64 -0.45 0.43
H -1.14 -2.55 0.15
H 0.82 1.78 1.12
SMILES: CN(C)/C=C/C=C\O

19
C6H11NS
C -0.16 0.69 -0.21
C 0.90 -2.63 0.83
H -1.23 0.62 -0.34
H 0.89 -3.09 -0.17
H 1.93 -2.35 1.07
C -1.36 -1.74 0.71
H -1.22 2.92 -1.37
S 0.73 4.29 -1.93
H 0.58 -3.38 1.55
C 0.50 1.90 -0.66
H -1.60 -1.87 -0.35
H 1.62 -0.21 0.45
C 0.55 -0.31 0.36
H -1.63 -2.64 1.25
H -0.03 5.27 -1.41
H 1.57 1.96 -0.54
H -1.95 -0.91 1.10
N 0.05 -1.47 0.91
C -0.15 2.94 -1.23
SMILES: CN(C)/C=C/C=C/S